# Heats of reaction, calculated (gas phase, 298.15 K, ±0.8 kcal/mol)

| reaction | type | ΔH (kcal/mol) | Gibbs energy of reaction (kcal/mol) | log10 K |
| --- | --- | --- | --- | --- |
| NC(S)C(=O)NCc1ccccc1 + methane (C) ⇌ CC(N)S + O=CNCc1ccccc1 | exchange of groups with methane | 8.6 | 5.6 | -4.1 |
| NC(S)C(=O)NCc1ccccc1 + methane (C) ⇌ CNC(=O)C(N)S + toluene (Cc1ccccc1) | exchange of groups with methane | 4.1 | -0.1 | 0.0 |
| NC(S)C(=O)NCc1ccccc1 + chlorine (ClCl) ⇌ NC(S)C(=O)NC(Cl)c1ccccc1 + hydrogen chloride (Cl) | chlorination of a saturated carbon | -29.4 | -28.9 | 21.2 |
| NC(S)C(=O)NCc1ccccc1 + chlorine (ClCl) ⇌ NC(S)C(=O)NCc1ccccc1Cl + hydrogen chloride (Cl) | chlorination of the aromatic ring | -30.5 | -29.7 | 21.7 |